Reaction enthalpies from bond strengths (calculated, isolated molecules, 298.15 K, bond dissociation enthalpies in kJ/mol, ±2 kJ/mol)

NCC(=O)C=CO + hydrogen fluoride (F) → OC=CF + NCC=O: ΔH 130.3 kJ/mol
  broken: C-C in NCC(=O)C=CO 448.2, F-H in hydrogen fluoride (F) 570.3
  formed: C-F in OC=CF 516.4, C-H in NCC=O 371.8

NCCC(=O)C=CO + water (O) → ethanolamine (NCCO) + O=CC=CO: ΔH 76.6 kJ/mol
  broken: C-C in NCCC(=O)C=CO 375.5, O-H in water (O) 496.4
  formed: C-O in ethanolamine (NCCO) 404.8, C-H in O=CC=CO 390.5